Calculated forces (±0.009 eV/Å), one bond to hydrogen stretched or pressed. Atoms in the order of the SMILES, hydrogens last

molecule,bond,relaxed length (Å),length (Å),"force on H, away from its neighbour (eV/Å)",energy above the relaxed shape (eV)
N#Cc1ccc(C[SiH2]CO)cc1,C12–H23,1.081,0.951,6.708,0.383
C=C[C@@H](S/C=C/[C@H]1CO1)[Si](C)(C)C,C13–H30,1.091,1.418,-4.462,0.986
N#C[C@@](N)([SiH3])CC1CC1,C9–H21,1.080,0.951,6.638,0.377
C=CC[C@H]1C=C[C@@H](C(C)(C)C)C=C1,C2–H16,1.086,0.956,6.494,0.371
Nc1ccc([C@H]2CC[C@@H]([N+](=O)[O-])CC2)cc1,C13–H28,1.087,0.956,6.501,0.374
C=CCN=C=O,C1–H8,1.080,0.951,6.716,0.383